Computed conformers (isolated molecules, atoms numbered as in the SMILES, hydrogens last, ±0.1 kcal/mol)

C#C/C=C/C=C/C=C\CC:

{"conformer": "1", "shape": "C3-C4-C5-C6 -180°; C5-C6-C7-C8 -179°; C7-C8-C9-C10 -112°", "delta_e_kcal_per_mol": 0.00}
{"conformer": "2", "shape": "C3-C4-C5-C6 -180°; C5-C6-C7-C8 180°; C7-C8-C9-C10 0°", "delta_e_kcal_per_mol": 3.06}
{"conformer": "3", "shape": "C3-C4-C5-C6 179°; C5-C6-C7-C8 -36°; C7-C8-C9-C10 -141°", "delta_e_kcal_per_mol": 3.15}
{"conformer": "4", "shape": "C3-C4-C5-C6 26°; C5-C6-C7-C8 180°; C7-C8-C9-C10 -115°", "delta_e_kcal_per_mol": 3.30}

C#C/C=C/C=C\C=C/CC:

{"conformer": "1", "shape": "C3-C4-C5-C6 180°; C5-C6-C7-C8 -179°; C7-C8-C9-C10 -110°", "delta_e_kcal_per_mol": 0.00}
{"conformer": "2", "shape": "C3-C4-C5-C6 176°; C5-C6-C7-C8 -52°; C7-C8-C9-C10 -128°", "delta_e_kcal_per_mol": 2.13}
{"conformer": "3", "shape": "C3-C4-C5-C6 -173°; C5-C6-C7-C8 56°; C7-C8-C9-C10 -127°", "delta_e_kcal_per_mol": 2.32}

C[C@H](CC(F)(F)F)[C@]1(C(F)F)C[C@H](CN)CCS1:

{"conformer": "1", "shape": "C1-C2-C3-C4 94°; C2-C3-C4-F5 63°; C1-C2-C8-C9 -45°; C2-C8-C9-F10 -175°; C12-C13-C14-N15 173°; C2 on C8 equatorial; C9 on C8 axial; C14 on C13 equatorial", "delta_e_kcal_per_mol": 0.00}
{"conformer": "2", "shape": "C1-C2-C3-C4 52°; C2-C3-C4-F5 -77°; C1-C2-C8-C9 -61°; C2-C8-C9-F10 180°; C12-C13-C14-N15 62°; C2 on C8 equatorial; C9 on C8 axial; C14 on C13 equatorial", "delta_e_kcal_per_mol": 1.94}
{"conformer": "3", "shape": "C1-C2-C3-C4 96°; C2-C3-C4-F5 -176°; C1-C2-C8-C9 -50°; C2-C8-C9-F10 -51°; C12-C13-C14-N15 63°; C2 on C8 equatorial; C9 on C8 axial; C14 on C13 equatorial", "delta_e_kcal_per_mol": 2.90}
{"conformer": "4", "shape": "C1-C2-C3-C4 99°; C2-C3-C4-F5 64°; C1-C2-C8-C9 -50°; C2-C8-C9-F10 -51°; C12-C13-C14-N15 -62°; C2 on C8 equatorial; C9 on C8 axial; C14 on C13 equatorial", "delta_e_kcal_per_mol": 3.54}
{"conformer": "5", "shape": "C1-C2-C3-C4 85°; C2-C3-C4-F5 -61°; C1-C2-C8-C9 62°; C2-C8-C9-F10 66°; C12-C13-C14-N15 63°", "delta_e_kcal_per_mol": 4.52}

C[C@H](CC(F)(F)F)[C@@]1(C(F)F)C[C@H](CN)CCS1:

{"conformer": "1", "shape": "C1-C2-C3-C4 83°; C2-C3-C4-F5 60°; C1-C2-C8-C9 46°; C2-C8-C9-F10 56°; C12-C13-C14-N15 69°; C2 on C8 axial; C9 on C8 equatorial; C14 on C13 equatorial", "delta_e_kcal_per_mol": 0.00}
{"conformer": "2", "shape": "C1-C2-C3-C4 86°; C2-C3-C4-F5 -178°; C1-C2-C8-C9 53°; C2-C8-C9-F10 -68°; C12-C13-C14-N15 66°; C2 on C8 axial; C9 on C8 equatorial; C14 on C13 equatorial", "delta_e_kcal_per_mol": 0.31}
{"conformer": "3", "shape": "C1-C2-C3-C4 87°; C2-C3-C4-F5 -59°; C1-C2-C8-C9 56°; C2-C8-C9-F10 -66°; C12-C13-C14-N15 -61°; C2 on C8 axial; C9 on C8 equatorial; C14 on C13 equatorial", "delta_e_kcal_per_mol": 1.91}
{"conformer": "4", "shape": "C1-C2-C3-C4 89°; C2-C3-C4-F5 -179°; C1-C2-C8-C9 -161°; C2-C8-C9-F10 -61°; C12-C13-C14-N15 172°; C2 on C8 axial; C9 on C8 axial; C14 on C13 equatorial", "delta_e_kcal_per_mol": 4.09}
{"conformer": "5", "shape": "C1-C2-C3-C4 61°; C2-C3-C4-F5 -75°; C1-C2-C8-C9 -78°; C2-C8-C9-F10 175°; C12-C13-C14-N15 66°; C2 on C8 axial; C9 on C8 equatorial; C14 on C13 equatorial", "delta_e_kcal_per_mol": 4.74}

C[C@H](CC(F)(F)F)[C@@]1(C(F)F)C[C@@H](CN)CCS1:

{"conformer": "1", "shape": "C1-C2-C3-C4 58°; C2-C3-C4-F5 165°; C1-C2-C8-C9 49°; C2-C8-C9-F10 65°; C12-C13-C14-N15 63°; C2 on C8 equatorial; C9 on C8 axial; C14 on C13 equatorial", "delta_e_kcal_per_mol": 0.00}
{"conformer": "2", "shape": "C1-C2-C3-C4 88°; C2-C3-C4-F5 61°; C1-C2-C8-C9 -54°; C2-C8-C9-F10 -39°; C12-C13-C14-N15 -177°; C2 on C8 equatorial; C9 on C8 axial; C14 on C13 equatorial", "delta_e_kcal_per_mol": 0.13}
{"conformer": "3", "shape": "C1-C2-C3-C4 87°; C2-C3-C4-F5 -60°; C1-C2-C8-C9 -51°; C2-C8-C9-F10 -169°; C12-C13-C14-N15 -176°; C2 on C8 equatorial; C9 on C8 axial; C14 on C13 equatorial", "delta_e_kcal_per_mol": 0.92}
{"conformer": "4", "shape": "C1-C2-C3-C4 90°; C2-C3-C4-F5 61°; C1-C2-C8-C9 -159°; C2-C8-C9-F10 -51°; C12-C13-C14-N15 -177°; C2 on C8 equatorial; C9 on C8 axial; C14 on C13 equatorial", "delta_e_kcal_per_mol": 1.42}
{"conformer": "5", "shape": "C1-C2-C3-C4 53°; C2-C3-C4-F5 165°; C1-C2-C8-C9 175°; C2-C8-C9-F10 -71°; C12-C13-C14-N15 -175°; C2 on C8 equatorial; C9 on C8 axial; C14 on C13 equatorial", "delta_e_kcal_per_mol": 2.49}

COC(C)(Cc1ccc(N)cc1)OC:

{"conformer": "1", "shape": "C1-O2-C3-C4 -54°; O2-C3-C5-C6 73°; C3-C5-C6-C7 -74°; C8-C9-N10-H25 -28°; O2-C3-O13-C14 59°", "delta_e_kcal_per_mol": 0.00}
{"conformer": "2", "shape": "C1-O2-C3-C4 -177°; O2-C3-C5-C6 67°; C3-C5-C6-C7 118°; C8-C9-N10-H25 -27°; O2-C3-O13-C14 -60°", "delta_e_kcal_per_mol": 0.55}
{"conformer": "3", "shape": "C1-O2-C3-C4 -172°; O2-C3-C5-C6 -64°; C3-C5-C6-C7 -68°; C8-C9-N10-H25 -26°; O2-C3-O13-C14 -59°", "delta_e_kcal_per_mol": 2.26}
{"conformer": "4", "shape": "C1-O2-C3-C4 45°; O2-C3-C5-C6 176°; C3-C5-C6-C7 -104°; C8-C9-N10-H25 -156°; O2-C3-O13-C14 -67°", "delta_e_kcal_per_mol": 3.21}
{"conformer": "5", "shape": "C1-O2-C3-C4 -61°; O2-C3-C5-C6 -174°; C3-C5-C6-C7 -95°; C8-C9-N10-H25 -28°; O2-C3-O13-C14 -142°", "delta_e_kcal_per_mol": 3.58}